Conformers, computed (isolated molecules, atoms numbered as in the SMILES, hydrogens last, ±0.1 kcal/mol)

C=CC[C@H]1C=CCC[C@@H]1Cc1ccccc1:

conformer	shape	ΔE (kcal/mol)
1	C1-C2-C3-C4 -123°; C2-C3-C4-C5 -68°; C8-C9-C10-C11 64°; C9-C10-C11-C12 70°	0.00
2	C1-C2-C3-C4 117°; C2-C3-C4-C5 167°; C8-C9-C10-C11 58°; C9-C10-C11-C12 -113°	0.43
3	C1-C2-C3-C4 -119°; C2-C3-C4-C5 68°; C8-C9-C10-C11 67°; C9-C10-C11-C12 -107°	0.63
4	C1-C2-C3-C4 -118°; C2-C3-C4-C5 62°; C8-C9-C10-C11 60°; C9-C10-C11-C12 -108°	1.06

C=CC[C@H]1C=CCC[C@H]1Cl:

conformer	shape	ΔE (kcal/mol)
1	C1-C2-C3-C4 117°; C2-C3-C4-C5 173°	0.00
2	C1-C2-C3-C4 -109°; C2-C3-C4-C5 -180°	0.26
3	C1-C2-C3-C4 -119°; C2-C3-C4-C5 69°	0.52
4	C1-C2-C3-C4 -118°; C2-C3-C4-C5 64°	1.04
5	C1-C2-C3-C4 116°; C2-C3-C4-C5 69°	1.19

C=CC[C@H]1C=CCC[C@@H]1Cl:

conformer	shape	ΔE (kcal/mol)
1	C1-C2-C3-C4 -117°; C2-C3-C4-C5 -63°	0.00
2	C1-C2-C3-C4 -118°; C2-C3-C4-C5 67°	0.21
3	C1-C2-C3-C4 120°; C2-C3-C4-C5 171°	0.86
4	C1-C2-C3-C4 111°; C2-C3-C4-C5 -63°	1.00
5	C1-C2-C3-C4 9°; C2-C3-C4-C5 71°	1.23